**Calculated conformers (isolated molecules, atoms numbered as in the SMILES, hydrogens last, ±0.4 kJ/mol)**

**O=C(C[C@H]1CC[C@H]2CCCC[C@H]2C1)c1nccc2c1CCCN2**

| conformer | shape | energy above the lowest (kJ/mol) |
| --- | --- | --- |
| 1 | O1-C2-C3-C4 6°; C2-C3-C4-C5 79°; O1-C2-C14-N15 160°; C3 on C4 axial; C8 on C7 equatorial; C11 on C12 axial; C6 on C7 axial; C13 on C12 equatorial | 0.0 |
| 2 | O1-C2-C3-C4 -63°; C2-C3-C4-C5 179°; O1-C2-C14-N15 -145°; C3 on C4 axial; C8 on C7 equatorial; C11 on C12 axial; C6 on C7 axial; C13 on C12 equatorial | 2.3 |
| 3 | O1-C2-C3-C4 118°; C2-C3-C4-C5 -174°; O1-C2-C14-N15 150° | 10.1 |
| 4 | O1-C2-C3-C4 -111°; C2-C3-C4-C5 67°; O1-C2-C14-N15 -155° | 11.2 |
| 5 | O1-C2-C3-C4 -64°; C2-C3-C4-C5 175°; O1-C2-C14-N15 159° | 13.9 |

**CN[C@H]1CC[C@H]1[C@@H](N)P(C)C**

| conformer | shape | energy above the lowest (kJ/mol) |
| --- | --- | --- |
| 1 | C1-N2-C3-C4 80°; C5-C6-C7-N8 162°; C6-C7-N8-H23 63°; C6-C7-P9-C10 75° | 0.0 |
| 2 | C1-N2-C3-C4 80°; C5-C6-C7-N8 163°; C6-C7-N8-H23 61°; C6-C7-P9-C10 -179° | 0.5 |
| 3 | C1-N2-C3-C4 74°; C5-C6-C7-N8 167°; C6-C7-N8-H23 -177°; C6-C7-P9-C10 -174° | 4.3 |
| 4 | C1-N2-C3-C4 158°; C5-C6-C7-N8 167°; C6-C7-N8-H23 52°; C6-C7-P9-C10 177°; hydrogen bond N8-H···N2 2.26 Å | 5.8 |
| 5 | C1-N2-C3-C4 74°; C5-C6-C7-N8 166°; C6-C7-N8-H23 176°; C6-C7-P9-C10 67° | 8.1 |